## Tautomeric equilibria (calculated, gas phase, 298.15 K, machine-learned potential, ±2 kJ/mol)

{"tautomer_a": "C=CC(OC(=O)CC#N)SC", "tautomer_b": "C=CC(OC(O)=CC#N)SC", "delta_h_a_to_b_kj_per_mol": 76.0, "delta_g_a_to_b_kj_per_mol": 76.9}